**Vibrations, computed (gas phase, harmonic)**

COCN(C(C)=O)C(=O)O, C5H9NO4:

Vibrational wavenumbers, cm⁻¹: 66, 90, 107, 122, 164, 196, 227, 299, 325, 423, 450, 480, 499, 596, 620, 692, 784, 797, 914, 936, 955, 1022, 1071, 1124, 1168, 1184, 1187, 1234, 1264, 1338, 1383, 1418, 1450, 1478, 1489, 1498, 1502, 1512, 1517, 1529, 1716, 1849, 3031, 3060, 3100, 3103, 3141, 3159, 3164, 3183, 3232
Zero-point energy: 400 kJ/mol
Entropy at 298.15 K (vibrations below 60 cm^-1 counted as 60): 417.1 J/(mol K)
Rotational constants (GHz): 1.567, 1.358, 0.833

COCN(C)C(=O)O, C4H9NO3:

Vibrational wavenumbers, cm⁻¹: 18, 67, 86, 122, 155, 224, 301, 336, 431, 476, 548, 596, 632, 782, 815, 950, 1032, 1069, 1147, 1159, 1166, 1185, 1222, 1296, 1302, 1364, 1427, 1452, 1481, 1498, 1499, 1505, 1512, 1516, 1541, 1791, 3020, 3043, 3066, 3084, 3116, 3129, 3150, 3188, 3813
Zero-point energy: 373 kJ/mol
Entropy at 298.15 K (vibrations below 60 cm^-1 counted as 60): 399.1 J/(mol K)
Rotational constants (GHz): 3.106, 1.585, 1.250

COCN(CC(C)=O)C(=O)O, C6H11NO4:

Vibrational wavenumbers, cm⁻¹: 36, 46, 58, 70, 102, 111, 134, 192, 253, 300, 319, 385, 428, 452, 496, 533, 541, 631, 678, 781, 822, 842, 862, 952, 982, 1053, 1068, 1143, 1150, 1185, 1202, 1207, 1229, 1294, 1345, 1360, 1386, 1403, 1432, 1452, 1475, 1481, 1486, 1499, 1500, 1518, 1529, 1785, 1797, 3015, 3044, 3059, 3080, 3084, 3114, 3122, 3144, 3151, 3166, 3813
Zero-point energy: 471 kJ/mol
Entropy at 298.15 K (vibrations below 60 cm^-1 counted as 60): 469.3 J/(mol K)
Rotational constants (GHz): 1.491, 0.801, 0.621

COCN(CCO)C(=O)O, C5H11NO4:

Vibrational wavenumbers, cm⁻¹: 43, 77, 87, 125, 156, 186, 220, 258, 310, 393, 436, 487, 506, 542, 565, 645, 648, 781, 785, 879, 928, 956, 1041, 1078, 1115, 1127, 1143, 1187, 1210, 1225, 1252, 1293, 1349, 1364, 1396, 1403, 1430, 1464, 1468, 1484, 1487, 1500, 1510, 1516, 1518, 1794, 3012, 3025, 3063, 3087, 3096, 3098, 3136, 3149, 3155, 3701, 3808
Zero-point energy: 465 kJ/mol
Entropy at 298.15 K (vibrations below 60 cm^-1 counted as 60): 427.5 J/(mol K)
Rotational constants (GHz): 1.602, 1.212, 0.831

COCN(COC)C(=O)O, C5H11NO4:

Vibrational wavenumbers, cm⁻¹: 44, 61, 77, 92, 102, 136, 204, 220, 260, 316, 357, 418, 440, 496, 546, 628, 675, 787, 852, 953, 998, 1033, 1061, 1137, 1151, 1159, 1184, 1189, 1220, 1237, 1256, 1304, 1340, 1363, 1420, 1446, 1479, 1486, 1496, 1499, 1502, 1508, 1516, 1518, 1540, 1798, 2998, 3019, 3020, 3055, 3077, 3085, 3098, 3143, 3150, 3152, 3810
Zero-point energy: 461 kJ/mol
Entropy at 298.15 K (vibrations below 60 cm^-1 counted as 60): 447.2 J/(mol K)
Rotational constants (GHz): 1.642, 0.988, 0.690

COCN(Cc1ccccc1)C(=O)O, C10H13NO3:

Vibrational wavenumbers, cm⁻¹: 22, 36, 56, 64, 88, 123, 167, 218, 228, 253, 352, 368, 411, 433, 471, 499, 537, 558, 620, 628, 659, 715, 761, 780, 828, 833, 866, 935, 950, 965, 994, 1010, 1018, 1042, 1051, 1098, 1133, 1144, 1173, 1185, 1190, 1200, 1224, 1238, 1289, 1315, 1344, 1358, 1371, 1392, 1433, 1480, 1485, 1493, 1498, 1499, 1517, 1525, 1533, 1634, 1655, 1785, 3015, 3073, 3076, 3079, 3135, 3142, 3150, 3170, 3178, 3187, 3197, 3208, 3811
Zero-point energy: 587 kJ/mol
Entropy at 298.15 K (vibrations below 60 cm^-1 counted as 60): 487.6 J/(mol K)
Rotational constants (GHz): 1.179, 0.441, 0.354